Calculated bond dissociation enthalpy by substituent (gas phase, 298.15 K, machine-learned potential, ±2 kJ/mol)

substituent: molecule; product; bond dissociation enthalpy (kJ/mol)
- methoxycarbonyl: COC(=O)CCCNC(C)=O; [CH2]CC(=O)OC + [CH2]NC(C)=O; 354.8
- nitro: CC(=O)NCCC[N+](=O)[O-]; [CH2]NC(C)=O + [CH2]C[N+](=O)[O-]; 361.8
- hydroxy: CC(=O)NCCCO; [CH2]NC(C)=O + [CH2]CO; 354.8
- trifluoromethyl: CC(=O)NCCCC(F)(F)F; [CH2]NC(C)=O + [CH2]CC(F)(F)F; 353.9
- dimethylamino: CC(=O)NCCCN(C)C; [CH2]NC(C)=O + [CH2]CN(C)C; 355.9